# Conformers, calculated (gas phase, atoms numbered as in the SMILES, hydrogens last, ±0.1 kcal/mol)

## NC[C@H]1CS[C@@H]2NC[C@H](N)C[C@]12Br

conformer	shape	energy above the lowest (kcal/mol)
1	H14-N1-C2-C3 76°; N1-C2-C3-C4 66°; C8-C9-N10-H26 63°; S5 on C6 axial; N10 on C9 equatorial; Br13 on C12 axial; C3 on C12 equatorial	0.00
2	H14-N1-C2-C3 63°; N1-C2-C3-C4 -62°; C8-C9-N10-H26 -55°; S5 on C6 axial; N10 on C9 equatorial; Br13 on C12 axial; C3 on C12 equatorial	0.49
3	H14-N1-C2-C3 58°; N1-C2-C3-C4 68°; C8-C9-N10-H26 -53°; S5 on C6 axial; N10 on C9 equatorial; Br13 on C12 axial; C3 on C12 equatorial	0.79
4	H14-N1-C2-C3 -87°; N1-C2-C3-C4 -64°; C8-C9-N10-H26 63°; S5 on C6 axial; N10 on C9 equatorial; Br13 on C12 axial; C3 on C12 equatorial	1.11
5	H14-N1-C2-C3 -59°; N1-C2-C3-C4 148°; C8-C9-N10-H26 -53°; S5 on C6 axial; N10 on C9 equatorial; Br13 on C12 axial; C3 on C12 equatorial	1.79

## NC[C@H]1CSCS[C@H]1C#Cc1ncc2ccccc2n1

conformer	shape	energy above the lowest (kcal/mol)
1	H21-N1-C2-C3 -165°; N1-C2-C3-C4 65°; C2 on C3 axial; C9 on C8 equatorial	0.00
2	H21-N1-C2-C3 -87°; N1-C2-C3-C4 51°; C2 on C3 axial; C9 on C8 equatorial	0.41
3	H21-N1-C2-C3 -172°; N1-C2-C3-C4 134°; C2 on C3 axial; C9 on C8 equatorial	0.96
4	H21-N1-C2-C3 49°; N1-C2-C3-C4 -76°; C2 on C3 axial; C9 on C8 equatorial	3.34
5	H21-N1-C2-C3 -61°; N1-C2-C3-C4 -180°; C2 on C3 axial; C9 on C8 equatorial	3.70

## NC[C@H]1CSc2ccccc21

conformer	shape	energy above the lowest (kcal/mol)
1	H12-N1-C2-C3 177°; N1-C2-C3-C4 -61°	0.00
2	H12-N1-C2-C3 -174°; N1-C2-C3-C4 58°	0.50
3	H12-N1-C2-C3 -65°; N1-C2-C3-C4 167°	0.99
4	H12-N1-C2-C3 -169°; N1-C2-C3-C4 -63°	2.23
5	H12-N1-C2-C3 63°; N1-C2-C3-C4 153°	2.48

## NC[C@H]1N[C@H](B(O)O)Cc2c(Cl)cc(Cl)cc21

conformer	shape	energy above the lowest (kcal/mol)
1	H18-N1-C2-C3 -49°; N1-C2-C3-N4 59°; N4-C5-B6-O7 17°; C5-B6-O7-H25 0°; C5-B6-O8-H26 -178°; hydrogen bond O7-H···N4 2.23 Å	0.00
2	H18-N1-C2-C3 -68°; N1-C2-C3-N4 56°; N4-C5-B6-O7 -24°; C5-B6-O7-H25 -1°; C5-B6-O8-H26 -3°; hydrogen bond O7-H···N4 2.28 Å	4.42
3	H18-N1-C2-C3 75°; N1-C2-C3-N4 58°; N4-C5-B6-O7 27°; C5-B6-O7-H25 179°; C5-B6-O8-H26 -177°	5.16
4	H18-N1-C2-C3 177°; N1-C2-C3-N4 -70°; N4-C5-B6-O7 -153°; C5-B6-O7-H25 -176°; C5-B6-O8-H26 179°	7.23

## NC[C@H]1N[C@H](S)NC[C@H]1C(N)=O

conformer	shape	energy above the lowest (kcal/mol)
1	H13-N1-C2-C3 -59°; N1-C2-C3-N4 -176°; N4-C5-S6-H20 -163°; C8-C9-C10-N11 -148°; C9-C10-N11-H25 -171°; C2 on C3 equatorial; S6 on C5 axial; C10 on C9 axial; hydrogen bond N7-H···O12 2.27 Å; hydrogen bond N11-H···N1 2.21 Å	0.00
2	H13-N1-C2-C3 -166°; N1-C2-C3-N4 60°; N4-C5-S6-H20 72°; C8-C9-C10-N11 92°; C9-C10-N11-H25 -12°; C2 on C3 equatorial; S6 on C5 axial; C10 on C9 axial; hydrogen bond N11-H···N4 2.12 Å	0.35
3	H13-N1-C2-C3 -57°; N1-C2-C3-N4 -173°; N4-C5-S6-H20 -177°; C8-C9-C10-N11 -158°; C9-C10-N11-H25 -175°; C2 on C3 equatorial; S6 on C5 axial; C10 on C9 axial; hydrogen bond N7-H···O12 2.24 Å; hydrogen bond N11-H···N1 2.14 Å	0.69
4	H13-N1-C2-C3 170°; N1-C2-C3-N4 -54°; N4-C5-S6-H20 50°; C8-C9-C10-N11 -180°; C9-C10-N11-H25 -176°; C2 on C3 equatorial; S6 on C5 axial; C10 on C9 axial; hydrogen bond N7-H···O12 2.29 Å; hydrogen bond N11-H···N1 1.90 Å	4.77
5	H13-N1-C2-C3 78°; N1-C2-C3-N4 56°; N4-C5-S6-H20 -43°; C8-C9-C10-N11 -159°; C9-C10-N11-H25 176°; C2 on C3 axial; S6 on C5 equatorial; C10 on C9 equatorial	5.73

## NC[C@H]1N[C@@H](S)NC[C@H]1C(N)=O

conformer	shape	energy above the lowest (kcal/mol)
1	H13-N1-C2-C3 83°; N1-C2-C3-N4 -177°; N4-C5-S6-H20 55°; C8-C9-C10-N11 30°; C9-C10-N11-H25 12°; C2 on C3 equatorial; S6 on C5 equatorial; C10 on C9 axial; hydrogen bond N1-H···O12 2.24 Å; hydrogen bond N11-H···N7 2.09 Å	0.00
2	H13-N1-C2-C3 -161°; N1-C2-C3-N4 180°; N4-C5-S6-H20 75°; C8-C9-C10-N11 37°; C9-C10-N11-H25 -176°; C2 on C3 equatorial; S6 on C5 equatorial; C10 on C9 axial; hydrogen bond N1-H···O12 2.25 Å; hydrogen bond N11-H···N7 2.06 Å	0.33
3	H13-N1-C2-C3 -94°; N1-C2-C3-N4 -53°; N4-C5-S6-H20 69°; C8-C9-C10-N11 30°; C9-C10-N11-H25 176°; C2 on C3 equatorial; S6 on C5 equatorial; C10 on C9 axial; hydrogen bond N1-H···O12 2.20 Å; hydrogen bond N11-H···N7 2.04 Å	0.83
4	H13-N1-C2-C3 66°; N1-C2-C3-N4 -179°; N4-C5-S6-H20 -67°; C8-C9-C10-N11 40°; C9-C10-N11-H25 -177°; C2 on C3 equatorial; S6 on C5 equatorial; C10 on C9 axial; hydrogen bond N1-H···O12 2.29 Å; hydrogen bond N11-H···N7 2.07 Å	0.96
5	H13-N1-C2-C3 -58°; N1-C2-C3-N4 -174°; N4-C5-S6-H20 -167°; C8-C9-C10-N11 -158°; C9-C10-N11-H25 -175°; C2 on C3 equatorial; S6 on C5 equatorial; C10 on C9 axial; hydrogen bond N7-H···O12 2.26 Å; hydrogen bond N11-H···N1 2.14 Å	2.22